Reaction energies, calculated (gas phase, 298.15 K, ±0.7 kcal/mol)

reaction	type	reaction enthalpy (kcal/mol)	Gibbs energy of reaction (kcal/mol)
C=CC1CCC(C(=O)OC)C1 + water, O = COC(=O)C1CCC(CCO)C1	addition of water to the C=C bond	-8.7	3.8
C=CC1CCC(C(=O)OC)C1 + methane, C = C=CC1CCC(C)C1 + methyl formate, COC=O	exchange of groups with methane	9.6	7.2
C=CC1CCC(C(=O)OC)C1 + water, O = COC(=O)C1CCC(C(C)O)C1	addition of water to the C=C bond	-12.2	-0.7
C=CC1CCC(C(=O)OC)C1 + hydrogen bromide, Br = COC(=O)C1CCC(CCBr)C1	addition of hydrogen bromide to the C=C bond	-17.0	-6.0